Computed dissociation curves (isolated molecules, molecules kept rigid in the shapes that they have in contact, zero with the same shapes far apart, ±0.4 kJ/mol)

CNC (dimethylamine) and c1ccsc1 (thiophene), C···S:

| distance (Å) | energy (kJ/mol) |
| --- | --- |
| 3.41 | -6.8 |
| 3.61 | -14.3 |
| 3.81 | -16.0 |
| 4.01 | -15.1 |
| 4.21 | -13.1 |
| 4.51 | -10.0 |
| 4.81 | -7.4 |
| 5.31 | -4.4 |
| 5.81 | -2.7 |
| 6.81 | -1.1 |
| 7.81 | -0.5 |
| 9.81 | -0.2 |

[SH-] (hydrosulfide) and O=C=O (carbon dioxide), S···C:

| distance (Å) | energy (kJ/mol) |
| --- | --- |
| 2.44 | -32.3 |
| 2.64 | -44.2 |
| 2.84 | -47.0 |
| 3.04 | -45.3 |
| 3.24 | -41.6 |
| 3.54 | -34.7 |
| 3.84 | -28.1 |
| 4.34 | -19.6 |
| 4.84 | -13.8 |
| 5.84 | -7.0 |
| 6.84 | -4.1 |
| 8.84 | -2.0 |

[SiH3][C@@H]1C=COC1 and Cc1ccccc1 (toluene), Si···C:

| distance (Å) | energy (kJ/mol) |
| --- | --- |
| 3.55 | -9.8 |
| 3.75 | -18.3 |
| 3.95 | -20.3 |
| 4.15 | -19.2 |
| 4.35 | -16.9 |
| 4.65 | -13.1 |
| 4.95 | -9.9 |
| 5.45 | -6.1 |
| 5.95 | -3.8 |
| 6.95 | -1.7 |
| 7.95 | -0.9 |
| 9.95 | -0.3 |

COCC=C=O and CN (methylamine), C···N:

| distance (Å) | energy (kJ/mol) |
| --- | --- |
| 2.80 | -10.4 |
| 3.00 | -16.8 |
| 3.20 | -18.4 |
| 3.40 | -17.5 |
| 3.60 | -15.7 |
| 3.90 | -12.5 |
| 4.20 | -9.6 |
| 4.70 | -6.1 |
| 5.20 | -3.8 |
| 6.20 | -1.7 |
| 7.20 | -0.8 |
| 9.20 | -0.3 |

O=CCCCO and CCl (chloromethane), C···Cl:

| distance (Å) | energy (kJ/mol) |
| --- | --- |
| 3.34 | -9.4 |
| 3.54 | -17.4 |
| 3.74 | -19.2 |
| 3.94 | -18.3 |
| 4.14 | -16.2 |
| 4.44 | -12.8 |
| 4.74 | -9.9 |
| 5.24 | -6.5 |
| 5.74 | -4.4 |
| 6.74 | -2.3 |
| 7.74 | -1.4 |
| 9.74 | -0.6 |

O/N=C/CCCl and CN (methylamine), H···N:

| distance (Å) | energy (kJ/mol) |
| --- | --- |
| 1.41 | -11.8 |
| 1.61 | -38.2 |
| 1.81 | -43.8 |
| 2.01 | -40.8 |
| 2.21 | -34.9 |
| 2.51 | -25.6 |
| 2.81 | -18.2 |
| 3.31 | -10.2 |
| 3.81 | -5.9 |
| 4.81 | -2.3 |
| 5.81 | -0.9 |
| 7.81 | -0.3 |